Enthalpies of isomers, calculated (isolated molecules, 298.15 K)

**C9H17NOS (±2 kJ/mol)**

isomer: ΔH relative to the lowest isomer listed (kJ/mol)
- CS[C@@]1(C)CC[C@@H](/C=N/O)CC1: 0
- C=C[C@H](OC/C=C/N(C)C)SC: 79

**C5H9NOS (±0.8 kJ/mol)**

- CC(=O)C[C@H]1N[C@H]1S: 0
- CC(=O)C[C@H]1N[C@@H]1S: 9

**C8H15BrN2O2S (±1 kJ/mol)**

- NC[C@H]1C[C@@H]([N+](=O)[O-])[C@H](Br)CC[C@@H]1S: 0
- NC[C@H]1C[C@H]([N+](=O)[O-])[C@@H](Br)CC[C@H]1S: 1
- NC[C@H]1C[C@H]([N+](=O)[O-])[C@H](Br)CC[C@H]1S: 2
- NC[C@H]1C[C@H]([N+](=O)[O-])[C@@H](Br)CC[C@@H]1S: 3

**C11H20O2 (±1 kJ/mol)**

- OC[C@H]1CC[C@H](CO)[C@@H](C2CC2)C1: 0
- OC[C@H]1CC[C@H](CO)[C@H](C2CC2)C1: 4
- OC[C@H]1CC[C@@H](CO)[C@@H](C2CC2)C1: 10
- OC[C@H]1CC[C@@H](CO)[C@H](C2CC2)C1: 11